Computed bond lengths and angles (gas phase, atoms numbered as in the SMILES, hydrogens last)

**F/C=C/c1cccc(Oc2ccccc2)c1**

| bond | length (Å) |
| --- | --- |
| F1-C2 | 1.342 |
| C2=C3 | 1.329 |
| C3-C4 | 1.466 |
| C4:C5 | 1.395 |
| C5:C6 | 1.391 |
| C6:C7 | 1.386 |
| C7:C8 | 1.392 |
| C8-O9 | 1.373 |
| O9-C10 | 1.379 |
| C10:C11 | 1.391 |
| C11:C12 | 1.389 |
| C12:C13 | 1.392 |
| C13:C14 | 1.390 |
| C14:C15 | 1.392 |
| C8:C16 | 1.387 |
| C16:C4 | 1.400 |
| C15:C10 | 1.387 |

| angle | value (degrees) |
| --- | --- |
| F1-C2-C3 | 120.9 |
| C2-C3-C4 | 124.5 |
| C3-C4-C5 | 119.0 |
| C3-C4-C16 | 121.9 |
| C5-C4-C16 | 119.1 |
| C4-C5-C6 | 120.4 |
| C5-C6-C7 | 120.6 |
| C6-C7-C8 | 118.9 |
| C7-C8-O9 | 116.2 |
| C7-C8-C16 | 121.1 |
| O9-C8-C16 | 122.6 |
| C8-O9-C10 | 118.1 |
| O9-C10-C11 | 120.9 |
| O9-C10-C15 | 117.9 |

**F/C=C\c1cccc(Oc2ccccc2)c1**

| bond | length (Å) |
| --- | --- |
| F1-C2 | 1.342 |
| C2=C3 | 1.331 |
| C3-C4 | 1.464 |
| C4:C5 | 1.399 |
| C5:C6 | 1.389 |
| C6:C7 | 1.388 |
| C7:C8 | 1.391 |
| C8-O9 | 1.374 |
| O9-C10 | 1.378 |
| C10:C11 | 1.391 |
| C11:C12 | 1.389 |
| C12:C13 | 1.392 |
| C13:C14 | 1.390 |
| C14:C15 | 1.391 |
| C8:C16 | 1.388 |
| C16:C4 | 1.401 |
| C15:C10 | 1.387 |

| angle | value (degrees) |
| --- | --- |
| F1-C2-C3 | 123.4 |
| C2-C3-C4 | 129.7 |
| C3-C4-C5 | 117.8 |
| C3-C4-C16 | 123.1 |
| C5-C4-C16 | 119.1 |
| C4-C5-C6 | 120.6 |
| C5-C6-C7 | 120.4 |
| C6-C7-C8 | 119.0 |
| C7-C8-O9 | 116.2 |
| C7-C8-C16 | 121.4 |
| O9-C8-C16 | 122.4 |
| C8-O9-C10 | 118.9 |
| O9-C10-C11 | 121.7 |
| O9-C10-C15 | 117.2 |

**c1c[nH]c(CCc2ccc3ccncc3c2)c1**

| bond | length (Å) |
| --- | --- |
| C1:C2 | 1.372 |
| C2:N3 | 1.370 |
| N3:C4 | 1.371 |
| C4-C5 | 1.491 |
| C5-C6 | 1.542 |
| C6-C7 | 1.501 |
| C7:C8 | 1.420 |
| C8:C9 | 1.371 |
| C9:C10 | 1.416 |
| C10:C11 | 1.414 |
| C11:C12 | 1.369 |
| C12:N13 | 1.362 |
| N13:C14 | 1.312 |
| C14:C15 | 1.419 |
| C15:C16 | 1.414 |
| C4:C17 | 1.376 |
| C17:C1 | 1.422 |
| C16:C7 | 1.374 |
| C15:C10 | 1.413 |

| angle | value (degrees) |
| --- | --- |
| C2-C1-C17 | 107.2 |
| C1-C2-N3 | 107.7 |
| C2-N3-C4 | 110.2 |
| N3-C4-C5 | 122.2 |
| N3-C4-C17 | 107.1 |
| C5-C4-C17 | 130.7 |
| C4-C5-C6 | 113.1 |
| C5-C6-C7 | 111.7 |
| C6-C7-C8 | 119.6 |
| C6-C7-C16 | 121.5 |
| C8-C7-C16 | 118.7 |
| C7-C8-C9 | 121.6 |
| C8-C9-C10 | 120.1 |
| C9-C10-C11 | 123.8 |

**O=C(S)[C@H](Cl)C(=O)c1nc(Cl)sc1F**

| bond | length (Å) |
| --- | --- |
| O1=C2 | 1.203 |
| C2-S3 | 1.767 |
| C2-C4 | 1.523 |
| C4-Cl5 | 1.778 |
| C4-C6 | 1.532 |
| C6=O7 | 1.206 |
| C6-C8 | 1.477 |
| C8:N9 | 1.382 |
| N9:C10 | 1.285 |
| C10-Cl11 | 1.704 |
| C10:S12 | 1.733 |
| S12:C13 | 1.723 |
| C13-F14 | 1.311 |
| C13:C8 | 1.364 |

| angle | value (degrees) |
| --- | --- |
| O1-C2-S3 | 124.6 |
| O1-C2-C4 | 118.5 |
| S3-C2-C4 | 116.9 |
| C2-C4-Cl5 | 114.4 |
| C2-C4-C6 | 109.5 |
| Cl5-C4-C6 | 106.7 |
| C4-C6-O7 | 122.0 |
| C4-C6-C8 | 115.3 |
| O7-C6-C8 | 122.7 |
| C6-C8-N9 | 120.7 |
| C6-C8-C13 | 125.6 |
| N9-C8-C13 | 113.7 |
| C8-N9-C10 | 110.6 |
| N9-C10-Cl11 | 124.0 |